# Conformers (calculated, gas phase, atoms numbered as in the SMILES, hydrogens last, ±0.4 kJ/mol)

## N#CCC[C@H](O)c1ccc(N)cc1

conformer	shape	energy above the lowest (kJ/mol)
1	C2-C3-C4-C5 -63°; C3-C4-C5-O6 -58°; C4-C5-O6-H19 -177°; C4-C5-C7-C8 75°; C9-C10-N11-H22 -157°	0.0
2	C2-C3-C4-C5 58°; C3-C4-C5-O6 179°; C4-C5-O6-H19 -176°; C4-C5-C7-C8 -105°; C9-C10-N11-H22 -26°	0.3
3	C2-C3-C4-C5 -179°; C3-C4-C5-O6 -58°; C4-C5-O6-H19 -171°; C4-C5-C7-C8 -109°; C9-C10-N11-H22 -156°	3.1
4	C2-C3-C4-C5 180°; C3-C4-C5-O6 -177°; C4-C5-O6-H19 -171°; C4-C5-C7-C8 -113°; C9-C10-N11-H22 26°	5.0

## N#CCC[C@H](O)c1ccccc1

conformer	shape	energy above the lowest (kJ/mol)
1	C2-C3-C4-C5 -62°; C3-C4-C5-O6 -60°; C4-C5-O6-H18 178°; C4-C5-C7-C8 -97°	0.0
2	C2-C3-C4-C5 58°; C3-C4-C5-O6 179°; C4-C5-O6-H18 -178°; C4-C5-C7-C8 -104°	1.1
3	C2-C3-C4-C5 -180°; C3-C4-C5-O6 -59°; C4-C5-O6-H18 -174°; C4-C5-C7-C8 -101°	3.5
4	C2-C3-C4-C5 -178°; C3-C4-C5-O6 60°; C4-C5-O6-H18 178°; C4-C5-C7-C8 -83°	4.2
5	C2-C3-C4-C5 59°; C3-C4-C5-O6 178°; C4-C5-O6-H18 61°; C4-C5-C7-C8 -100°	7.4

## N#Cc1ccc([C@H](O)CC(N)=O)cc1

conformer	shape	energy above the lowest (kJ/mol)
1	C5-C6-C7-O8 -162°; C6-C7-O8-H18 -177°; C6-C7-C9-C10 -177°; C7-C9-C10-N11 158°; C9-C10-N11-H21 175°; hydrogen bond O8-H···O12 1.94 Å	0.0
2	C5-C6-C7-O8 22°; C6-C7-O8-H18 -85°; C6-C7-C9-C10 64°; C7-C9-C10-N11 -132°; C9-C10-N11-H21 6°; hydrogen bond O8-H···O12 1.89 Å	2.4
3	C5-C6-C7-O8 -148°; C6-C7-O8-H18 63°; C6-C7-C9-C10 -67°; C7-C9-C10-N11 142°; C9-C10-N11-H21 177°	10.1

## N#Cc1ccc([C@H](O)CCCl)cc1

conformer	shape	energy above the lowest (kJ/mol)
1	C5-C6-C7-O8 -151°; C6-C7-O8-H17 67°; C6-C7-C9-C10 -177°; C7-C9-C10-Cl11 66°	0.0
2	C5-C6-C7-O8 -142°; C6-C7-O8-H17 63°; C6-C7-C9-C10 -57°; C7-C9-C10-Cl11 -62°	1.2
3	C5-C6-C7-O8 37°; C6-C7-O8-H17 60°; C6-C7-C9-C10 -177°; C7-C9-C10-Cl11 179°	5.1
4	C5-C6-C7-O8 -146°; C6-C7-O8-H17 177°; C6-C7-C9-C10 -60°; C7-C9-C10-Cl11 -62°	5.4
5	C5-C6-C7-O8 24°; C6-C7-O8-H17 65°; C6-C7-C9-C10 64°; C7-C9-C10-Cl11 179°	7.2

## N#Cc1ccc([C@H](O)Cc2ccc(F)cc2)cc1

conformer	shape	energy above the lowest (kJ/mol)
1	C5-C6-C7-O8 -144°; C6-C7-O8-H22 58°; C6-C7-C9-C10 -62°; C7-C9-C10-C11 -84°	0.0
2	C5-C6-C7-O8 21°; C6-C7-O8-H22 -176°; C6-C7-C9-C10 -179°; C7-C9-C10-C11 81°	0.8
3	C5-C6-C7-O8 -148°; C6-C7-O8-H22 57°; C6-C7-C9-C10 57°; C7-C9-C10-C11 -99°	1.0
4	C5-C6-C7-O8 -148°; C6-C7-O8-H22 -175°; C6-C7-C9-C10 -64°; C7-C9-C10-C11 -83°	3.9

## N#Cc1ccc([C@H](O)Cc2ccncc2)cc1

conformer	shape	energy above the lowest (kJ/mol)
1	C5-C6-C7-O8 -144°; C6-C7-O8-H21 57°; C6-C7-C9-C10 -62°; C7-C9-C10-C11 -80°	0.0
2	C5-C6-C7-O8 -144°; C6-C7-O8-H21 57°; C6-C7-C9-C10 -63°; C7-C9-C10-C11 -84°	0.1
3	C5-C6-C7-O8 -151°; C6-C7-O8-H21 57°; C6-C7-C9-C10 57°; C7-C9-C10-C11 80°	1.1
4	C5-C6-C7-O8 -162°; C6-C7-O8-H21 -178°; C6-C7-C9-C10 -179°; C7-C9-C10-C11 -93°	1.5